Bonds broken and formed (calculated, isolated molecules, 298.15 K, bond dissociation enthalpies in kJ/mol, ±1.9 kJ/mol)

OCc1nc(O)c[nH]1 + C (methane) → CO (methanol) + OCc1ncc[nH]1; broken O-C in OCc1nc(O)c[nH]1 489.9, C-H in C (methane) 438.0; formed O-C in CO (methanol) 384.1, C-H in OCc1ncc[nH]1 492.1; ΔH 927.9 - 876.2 = 51.7 kJ/mol

C=CC(=C)CCl + N (ammonia) → C=CC(=C)N + CCl (chloromethane); broken C-C in C=CC(=C)CCl 373.5, N-H in N (ammonia) 448.6; formed C-N in C=CC(=C)N 391.0, C-H in CCl (chloromethane) 414.8; ΔH 822.1 - 805.8 = 16.3 kJ/mol